# Tautomers (calculated, gas phase, 298.15 K, machine-learned potential, ±0.02 eV)

tautomer A: tautomer B, ΔH (A to B) (eV), ΔG (A to B) (eV)
C=COC(C=CC(N)=O)CC#N: C=COC(C=CC(=N)O)CC#N, 0.548, 0.520
CC(=O)OCC#CCBr: C=C(O)OCC#CCBr, 1.137, 1.166
CCCOC(=O)CC#N: CCCOC(O)=CC#N, 0.789, 0.828
CC(C)c1nccc(S)n1: CC(C)=C1N=CCC(S)=N1, 0.953, 0.921
CC(C)c1nccc(S)n1: CC(C)=C1N=CC=C(S)N1, 1.092, 1.042
CC(C)c1nccc(S)n1: CC(C)c1nccc(=S)[nH]1, -0.018, 0.001
CC(C)c1nccc(S)n1: CC(C)c1nc(=S)cc[nH]1, 0.414, 0.416